Conformers of CC[C@H]1CCC[C@@H](C2CC2)N1 (calculated, gas phase, atoms numbered as in the SMILES, hydrogens last, ±0.1 kcal/mol):

{"conformer": "1", "shape": "C1-C2-C3-C4 175°; C6-C7-C8-C9 -155°; C2 on C3 equatorial; C8 on C7 equatorial", "energy_above_the_lowest_kcal_per_mol": 0.00}
{"conformer": "2", "shape": "C1-C2-C3-C4 63°; C6-C7-C8-C9 -85°; C2 on C3 equatorial; C8 on C7 equatorial", "energy_above_the_lowest_kcal_per_mol": 0.25}
{"conformer": "3", "shape": "C1-C2-C3-C4 -60°; C6-C7-C8-C9 -156°; C2 on C3 equatorial; C8 on C7 equatorial", "energy_above_the_lowest_kcal_per_mol": 0.85}
{"conformer": "4", "shape": "C1-C2-C3-C4 178°; C6-C7-C8-C9 150°; C2 on C3 equatorial; C8 on C7 equatorial", "energy_above_the_lowest_kcal_per_mol": 1.57}
{"conformer": "5", "shape": "C1-C2-C3-C4 66°; C6-C7-C8-C9 150°; C2 on C3 equatorial; C8 on C7 equatorial", "energy_above_the_lowest_kcal_per_mol": 1.86}